Calculated reaction thermochemistry (isolated molecules, 298.15 K, ±1.1 kcal/mol)

reaction	reaction enthalpy (kcal/mol)	ΔG (kcal/mol)
CC(=O)N(C#N)c1ncc(C(C)CC(=O)OCP(C)C)[nH]1 + O → CC(=O)O + CC(CC(=O)OCP(C)C)c1cnc(NC#N)[nH]1	-1.0	-3.8
CC(=O)N(C#N)c1ncc(C(C)CC(=O)OCP(C)C)[nH]1 + ClCl → CC(=O)N(C#N)c1ncc(C(C)C(Cl)C(=O)OCP(C)C)[nH]1 + Cl	-26.3	-25.6
CC(=O)N(C#N)c1ncc(C(C)CC(=O)OCP(C)C)[nH]1 + O[N+](=O)[O-] → CC(=O)N(C#N)c1nc([N+](=O)[O-])c(C(C)CC(=O)OCP(C)C)[nH]1 + O	-28.3	-26.2
CC(=O)N(C#N)c1ncc(C(C)CC(=O)OCP(C)C)[nH]1 + ClCl → CC(=O)N(C#N)c1nc(Cl)c(C(C)CC(=O)OCP(C)C)[nH]1 + Cl	-27.2	-26.5